Conformers, calculated (gas phase, atoms numbered as in the SMILES, hydrogens last, ±0.1 kcal/mol)

CC(=O)C[C@@H]1CC[C@@H]1C#N

| conformer | shape | ΔE (kcal/mol) |
| --- | --- | --- |
| 1 | C1-C2-C4-C5 -166°; C2-C4-C5-C6 168° | 0.00 |
| 2 | C1-C2-C4-C5 -157°; C2-C4-C5-C6 177° | 0.90 |
| 3 | C1-C2-C4-C5 175°; C2-C4-C5-C6 -70° | 1.07 |
| 4 | C1-C2-C4-C5 176°; C2-C4-C5-C6 -75° | 1.26 |
| 5 | C1-C2-C4-C5 -178°; C2-C4-C5-C6 -75° | 1.29 |

CC(=O)C[C@@H]1CC[C@H]1C#N

| conformer | shape | ΔE (kcal/mol) |
| --- | --- | --- |
| 1 | C1-C2-C4-C5 -179°; C2-C4-C5-C6 -70° | 0.00 |
| 2 | C1-C2-C4-C5 175°; C2-C4-C5-C6 -71° | 0.03 |
| 3 | C1-C2-C4-C5 -175°; C2-C4-C5-C6 53° | 0.27 |
| 4 | C1-C2-C4-C5 -89°; C2-C4-C5-C6 -67° | 1.02 |
| 5 | C1-C2-C4-C5 81°; C2-C4-C5-C6 160° | 1.05 |

CC(=O)OCC(=O)/N=C/[N+](=O)[O-]

| conformer | shape | ΔE (kcal/mol) |
| --- | --- | --- |
| 1 | C1-C2-O4-C5 -178°; C2-O4-C5-C6 60°; O4-C5-C6-O7 37°; C5-C6-N8-C9 108°; N8-C9-N10-O11 5° | 0.00 |
| 2 | C1-C2-O4-C5 178°; C2-O4-C5-C6 65°; O4-C5-C6-O7 -163°; C5-C6-N8-C9 -116°; N8-C9-N10-O11 -3° | 0.48 |
| 3 | C1-C2-O4-C5 179°; C2-O4-C5-C6 66°; O4-C5-C6-O7 -165°; C5-C6-N8-C9 -116°; N8-C9-N10-O11 -6° | 0.49 |
| 4 | C1-C2-O4-C5 -174°; C2-O4-C5-C6 78°; O4-C5-C6-O7 -6°; C5-C6-N8-C9 -128°; N8-C9-N10-O11 179° | 2.23 |

18
CC(=O)OCC(=O)/N=C/[N+](=O)[O-] conformer 1, 0.00 kcal/mol
C 0.40 3.23 -0.03
C 0.41 1.74 -0.19
O 0.69 0.94 0.66
O 0.02 1.37 -1.42
C -0.03 -0.04 -1.58
C -1.01 -0.65 -0.60
O -2.05 -0.13 -0.28
N -0.63 -1.94 -0.17
C -0.22 -2.06 1.00
N 0.16 -3.42 1.48
O 0.15 -4.34 0.70
O 0.47 -3.46 2.66
H 0.81 3.71 -0.91
H -0.63 3.55 0.09
H 0.96 3.50 0.86
H -0.38 -0.22 -2.60
H 0.96 -0.48 -1.45
H -0.08 -1.31 1.77

18
CC(=O)OCC(=O)/N=C/[N+](=O)[O-] conformer 2, 0.48 kcal/mol
C 0.56 1.92 -1.64
C 0.13 1.44 -0.29
O -1.00 1.36 0.11
O 1.19 1.04 0.45
C 0.86 0.62 1.76
C 0.00 -0.63 1.82
O -0.60 -0.95 2.81
N 0.09 -1.47 0.68
C -0.92 -1.63 -0.02
N -0.85 -2.57 -1.17
O 0.20 -3.11 -1.43
O -1.91 -2.71 -1.77
H -0.28 2.39 -2.14
H 0.90 1.07 -2.23
H 1.40 2.61 -1.55
H 1.80 0.40 2.25
H 0.33 1.39 2.31
H -1.90 -1.18 0.06

18
CC(=O)OCC(=O)/N=C/[N+](=O)[O-] conformer 3, 0.49 kcal/mol
C -0.90 -1.45 1.94
C -0.63 -1.24 0.49
O -1.42 -0.85 -0.34
O 0.66 -1.51 0.19
C 0.98 -1.36 -1.19
C 0.88 0.06 -1.71
O 0.87 0.31 -2.89
N 0.96 1.07 -0.72
C -0.04 1.80 -0.55
N 0.05 2.91 0.43
O 1.04 3.00 1.12
O -0.93 3.64 0.45
H -1.96 -1.39 2.13
H -0.51 -2.41 2.26
H -0.38 -0.68 2.51
H 2.02 -1.68 -1.29
H 0.34 -1.98 -1.81
H -1.02 1.76 -1.02

18
CC(=O)OCC(=O)/N=C/[N+](=O)[O-] conformer 4, 2.23 kcal/mol
C 0.82 3.48 -0.92
C 0.90 2.25 -0.07
O 0.84 2.20 1.12
O 1.06 1.15 -0.85
C 1.01 -0.07 -0.15
C -0.41 -0.44 0.19
O -1.37 0.25 -0.01
N -0.49 -1.71 0.84
C -1.29 -2.54 0.35
N -1.45 -3.86 1.00
O -2.27 -4.59 0.45
O -0.79 -4.12 1.98
H 0.89 4.36 -0.28
H 1.61 3.48 -1.67
H -0.14 3.48 -1.44
H 1.44 -0.84 -0.79
H 1.58 -0.03 0.78
H -1.93 -2.44 -0.52

CC(=O)OCC(=O)/N=C\[N+](=O)[O-]

| conformer | shape | ΔE (kcal/mol) |
| --- | --- | --- |
| 1 | C1-C2-O4-C5 178°; C2-O4-C5-C6 89°; O4-C5-C6-O7 145°; C5-C6-N8-C9 -91°; N8-C9-N10-O11 -179° | 0.00 |
| 2 | C1-C2-O4-C5 -174°; C2-O4-C5-C6 74°; O4-C5-C6-O7 2°; C5-C6-N8-C9 -100°; N8-C9-N10-O11 14° | 0.23 |
| 3 | C1-C2-O4-C5 180°; C2-O4-C5-C6 -91°; O4-C5-C6-O7 -172°; C5-C6-N8-C9 -89°; N8-C9-N10-O11 5° | 0.23 |
| 4 | C1-C2-O4-C5 178°; C2-O4-C5-C6 176°; O4-C5-C6-O7 166°; C5-C6-N8-C9 91°; N8-C9-N10-O11 177° | 0.30 |

18
CC(=O)OCC(=O)/N=C\[N+](=O)[O-] conformer 1, 0.00 kcal/mol
C 2.64 -0.39 0.95
C 1.16 -0.22 0.90
O 0.56 0.80 1.12
O 0.55 -1.38 0.55
C -0.87 -1.36 0.51
C -1.43 -0.96 -0.84
O -2.43 -1.42 -1.30
N -0.61 -0.08 -1.59
C -0.65 1.16 -1.56
N -1.59 1.94 -0.68
O -1.50 3.15 -0.80
O -2.34 1.32 0.04
H 3.10 0.53 1.28
H 2.90 -1.21 1.63
H 3.01 -0.66 -0.04
H -1.27 -0.68 1.26
H -1.20 -2.38 0.71
H -0.04 1.83 -2.15

18
CC(=O)OCC(=O)/N=C\[N+](=O)[O-] conformer 2, 0.23 kcal/mol
C -0.78 -0.30 -3.41
C -1.02 -0.53 -1.96
O -1.42 -1.54 -1.45
O -0.71 0.57 -1.23
C -0.78 0.39 0.16
C 0.41 -0.43 0.64
O 1.30 -0.83 -0.04
N 0.29 -0.82 2.01
C 0.84 -0.27 2.97
N 1.68 0.97 2.86
O 1.61 1.61 1.82
O 2.35 1.23 3.84
H -1.17 -1.14 -3.98
H -1.26 0.63 -3.73
H 0.29 -0.20 -3.58
H -1.69 -0.12 0.46
H -0.73 1.38 0.61
H 0.80 -0.61 4.00

18
CC(=O)OCC(=O)/N=C\[N+](=O)[O-] conformer 3, 0.23 kcal/mol
C 1.71 1.84 -0.99
C 1.56 0.37 -0.80
O 1.88 -0.49 -1.58
O 1.00 0.10 0.41
C 0.81 -1.28 0.70
C -0.55 -1.80 0.28
O -0.94 -2.89 0.57
N -1.27 -0.97 -0.62
C -2.05 -0.06 -0.29
N -2.32 0.33 1.13
O -1.68 -0.22 2.00
O -3.18 1.19 1.28
H 0.72 2.30 -1.02
H 2.23 2.03 -1.92
H 2.25 2.27 -0.16
H 0.87 -1.39 1.78
H 1.57 -1.89 0.21
H -2.62 0.55 -0.98

18
CC(=O)OCC(=O)/N=C\[N+](=O)[O-] conformer 4, 0.30 kcal/mol
C -1.72 1.57 1.52
C -1.84 0.28 0.78
O -2.77 -0.47 0.79
O -0.71 0.02 0.07
C -0.72 -1.22 -0.63
C 0.53 -1.34 -1.47
O 0.88 -2.38 -1.95
N 1.15 -0.11 -1.81
C 2.03 0.46 -1.16
N 2.55 -0.06 0.15
O 3.45 0.60 0.65
O 2.03 -1.06 0.61
H -0.95 1.49 2.27
H -1.44 2.37 0.83
H -2.67 1.80 1.99
H -1.59 -1.28 -1.28
H -0.75 -2.06 0.06
H 2.53 1.38 -1.43

CCO[C@@H](C)c1cc(O)cnn1

| conformer | shape | ΔE (kcal/mol) |
| --- | --- | --- |
| 1 | C1-C2-O3-C4 175°; C2-O3-C4-C5 75°; O3-C4-C6-C7 -9°; C7-C8-O9-H23 0° | 0.00 |
| 2 | C1-C2-O3-C4 177°; C2-O3-C4-C5 76°; O3-C4-C6-C7 -9°; C7-C8-O9-H23 -180° | 0.28 |
| 3 | C1-C2-O3-C4 -81°; C2-O3-C4-C5 164°; O3-C4-C6-C7 -29°; C7-C8-O9-H23 180° | 0.35 |
| 4 | C1-C2-O3-C4 67°; C2-O3-C4-C5 146°; O3-C4-C6-C7 -35°; C7-C8-O9-H23 0° | 0.60 |
| 5 | C1-C2-O3-C4 68°; C2-O3-C4-C5 147°; O3-C4-C6-C7 -36°; C7-C8-O9-H23 -180° | 0.76 |

COC(=O)Cc1nnon1

| conformer | shape | ΔE (kcal/mol) |
| --- | --- | --- |
| 1 | C1-O2-C3-O4 0°; O2-C3-C5-C6 -173°; C3-C5-C6-N7 74° | 0.00 |
| 2 | C1-O2-C3-O4 1°; O2-C3-C5-C6 26°; C3-C5-C6-N7 64° | 0.31 |

15
COC(=O)Cc1nnon1 conformer 1, 0.00 kcal/mol
C -2.87 0.58 -0.28
O -1.83 -0.29 0.20
C -0.60 0.10 -0.13
O -0.33 1.08 -0.77
C 0.42 -0.89 0.40
C 1.80 -0.41 0.19
N 2.37 0.61 0.93
N 3.54 0.78 0.49
O 3.75 -0.13 -0.53
N 2.63 -0.87 -0.69
H -2.76 1.57 0.15
H -3.80 0.12 0.04
H -2.83 0.65 -1.36
H 0.23 -1.05 1.47
H 0.28 -1.84 -0.10

15
COC(=O)Cc1nnon1 conformer 2, 0.31 kcal/mol
C -0.91 2.32 -0.29
O -0.31 1.06 0.06
C 0.59 0.61 -0.82
O 0.92 1.19 -1.82
C 1.19 -0.71 -0.39
C 0.32 -1.51 0.50
N -0.91 -2.02 0.10
N -1.39 -2.64 1.08
O -0.48 -2.56 2.13
N 0.59 -1.83 1.72
H -1.40 2.23 -1.26
H -1.62 2.52 0.49
H -0.15 3.09 -0.34
H 2.12 -0.50 0.13
H 1.43 -1.27 -1.29